# Computed isomers (isolated molecules, 298.15 K)

## C13H24BrNO5S3 (±0.3 kcal/mol)

isomer,enthalpy above the lowest of these (kcal/mol)
CN[C@H]1C[C@]2([C@@H](O)SC)CC[C@]2(S(C)(=O)=O)[C@H](Br)[C@H]1S(C)(=O)=O,5.4
CN[C@H]1C[C@]2([C@H](O)SC)CC[C@@]2(S(C)(=O)=O)[C@@H](Br)[C@@H]1S(C)(=O)=O,18.1
CN[C@H]1C[C@]2([C@H](O)SC)CC[C@@]2(S(C)(=O)=O)[C@H](Br)[C@H]1S(C)(=O)=O,22.9
CN[C@H]1C[C@]2([C@H](O)SC)CC[C@]2(S(C)(=O)=O)[C@H](Br)[C@@H]1S(C)(=O)=O,0.0

## C8H14F3NOS (±0.6 kcal/mol)

isomer,enthalpy above the lowest of these (kcal/mol)
CS[C@]1(OC(F)(F)F)CCCCNC1,5.9
CCO[C@H]1C[C@H](S)[C@@H](C(F)(F)F)[C@@H]1N,0.0

## C12H21NOS (±0.2 kcal/mol)

isomer,enthalpy above the lowest of these (kcal/mol)
C=C[C@H](C(C)=O)[C@@H](C)[C@@H]1CCC[C@H](N)S1,0.6
C=C[C@H](C(C)=O)[C@@H](C)[C@H]1CCC[C@H](N)S1,3.0
C=C[C@H](C(C)=O)[C@H](C)[C@H]1CCC[C@@H](N)S1,1.2
C=C[C@H](C(C)=O)[C@H](C)[C@@H]1CCC[C@@H](N)S1,0.0

## C13H13NO (±0.7 kcal/mol)

isomer,enthalpy above the lowest of these (kcal/mol)
COc1cccnc1Cc1ccccc1,7.4
CCc1cccnc1Oc1ccccc1,0.3
COCc1cccnc1-c1ccccc1,10.7
OCc1cccnc1Cc1ccccc1,0.0
c1coc(-c2cccnc2C2CCC2)c1,29.1